Relaxed molecules: calculated positions (Å); atoms in the order of the SMILES, hydrogens last

COCC(=O)O[C@@H](C)CCc1ccccc1

atom x y z
C1 -1.580 -2.956 -1.562
O2 -1.233 -3.252 -0.223
C3 -0.402 -2.289 0.346
C4 -1.130 -1.020 0.747
O5 -2.284 -0.767 0.521
O6 -0.275 -0.210 1.390
C7 -0.780 1.074 1.823
C8 -1.224 0.945 3.263
C9 0.345 2.074 1.631
C10 0.564 2.505 0.179
C11 0.981 1.402 -0.761
C12 2.239 0.807 -0.644
C13 2.632 -0.204 -1.511
C14 1.772 -0.636 -2.517
C15 0.518 -0.052 -2.643
C16 0.127 0.959 -1.769
H17 -0.682 -2.884 -2.183
H18 -2.197 -3.777 -1.914
H19 -2.142 -2.024 -1.629
H20 0.419 -1.999 -0.323
H21 0.038 -2.717 1.245
H22 -1.632 1.325 1.189
H23 -0.380 0.664 3.893
H24 -1.625 1.893 3.621
H25 -2.000 0.187 3.353
H26 1.260 1.647 2.048
H27 0.109 2.962 2.220
H28 1.326 3.286 0.165
H29 -0.356 2.959 -0.195
H30 2.915 1.140 0.132
H31 3.610 -0.651 -1.407
H32 2.079 -1.419 -3.196
H33 -0.159 -0.379 -3.420
H34 -0.853 1.408 -1.870

Bonds of each atom but hydrogen, with their lengths:
C1: O2 1.415, H17 1.094, H18 1.086, H19 1.090
O2: C1 1.415, C3 1.393
C3: O2 1.393, C4 1.517, H20 1.098, H21 1.089
C4: C3 1.517, O5 1.203, O6 1.342
O5: C4 1.203
O6: C4 1.342, C7 1.446
C7: O6 1.446, C8 1.512, C9 1.517, H22 1.091
C8: C7 1.512, H23 1.090, H24 1.090, H25 1.089
C9: C7 1.517, C10 1.530, H26 1.092, H27 1.091
C10: C9 1.530, C11 1.508, H28 1.091, H29 1.092
C11: C10 1.508, C12 1.397, C16 1.393
C12: C11 1.397, C13 1.389, H30 1.082
C13: C12 1.389, C14 1.392, H31 1.080
C14: C13 1.392, C15 1.389, H32 1.081
C15: C14 1.389, C16 1.392, H33 1.081
C16: C11 1.393, C15 1.392, H34 1.083

Cc1ccc(C[C@@H](C=O)[N+](=O)[O-])cc1

atom x y z
C1 3.346 -0.974 -2.098
C2 2.046 -0.830 -1.359
C3 1.989 -0.932 0.028
C4 0.785 -0.780 0.709
C5 -0.393 -0.523 0.015
C6 -1.689 -0.315 0.747
C7 -1.966 1.166 1.018
C8 -3.304 1.339 1.718
O9 -4.333 1.123 1.136
N10 -0.894 1.730 1.890
O11 -0.757 1.209 2.990
O12 -0.244 2.670 1.465
C13 -0.341 -0.421 -1.375
C14 0.860 -0.576 -2.051
H15 3.697 -0.005 -2.454
H16 4.117 -1.395 -1.457
H17 3.233 -1.622 -2.966
H18 2.894 -1.135 0.585
H19 0.764 -0.863 1.789
H20 -2.533 -0.675 0.159
H21 -1.688 -0.846 1.699
H22 -1.949 1.747 0.099
H23 -3.275 1.643 2.777
H24 -1.250 -0.231 -1.932
H25 0.880 -0.502 -3.131

Bonds of each atom but hydrogen, with their lengths:
C1: C2 1.502, H15 1.090, H16 1.087, H17 1.089
C2: C1 1.502, C3 1.392, C14 1.396
C3: C2 1.392, C4 1.392, H18 1.082
C4: C3 1.392, C5 1.391, H19 1.083
C5: C4 1.391, C6 1.503, C13 1.395
C6: C5 1.503, C7 1.531, H20 1.090, H21 1.090
C7: C6 1.531, C8 1.520, N10 1.493, H22 1.087
C8: C7 1.520, O9 1.202, H23 1.102
O9: C8 1.202
N10: C7 1.493, O11 1.225, O12 1.219
O11: N10 1.225
O12: N10 1.219
C13: C5 1.395, C14 1.387, H24 1.083
C14: C2 1.396, C13 1.387, H25 1.083

OB(O)[C@@H]1CCC=C[C@@H]1O

atom x y z
O1 -0.710 2.713 1.437
B2 -0.987 1.843 0.420
O3 -1.762 2.264 -0.612
C4 -0.342 0.397 0.511
C5 1.158 0.432 0.184
C6 1.809 -0.907 0.496
C7 1.003 -2.055 -0.034
C8 -0.273 -1.948 -0.414
C9 -1.041 -0.663 -0.343
O10 -1.311 -0.195 -1.685
H11 -1.111 3.570 1.276
H12 -1.829 1.562 -1.274
H13 -0.433 0.070 1.554
H14 1.294 0.663 -0.878
H15 1.646 1.231 0.742
H16 2.819 -0.952 0.084
H17 1.919 -1.022 1.580
H18 1.491 -3.021 -0.100
H19 -0.797 -2.808 -0.811
H20 -2.034 -0.856 0.066
H21 -0.508 -0.318 -2.197

Bonds of each atom but hydrogen, with their lengths:
O1: B2 1.367, H11 0.960
B2: O1 1.367, O3 1.358, C4 1.586
O3: B2 1.358, H12 0.967
C4: B2 1.586, C5 1.536, C9 1.530, H13 1.097
C5: C4 1.536, C6 1.521, H14 1.095, H15 1.090
C6: C5 1.521, C7 1.499, H16 1.092, H17 1.096
C7: C6 1.499, C8 1.336, H18 1.084
C8: C7 1.336, C9 1.499, H19 1.082
C9: C4 1.530, C8 1.499, O10 1.447, H20 1.091
O10: C9 1.447, H21 0.960

C#CCc1ccc(C)o1

atom x y z
C1 -3.951 0.007 0.331
C2 -2.869 0.524 0.437
C3 -1.554 1.142 0.571
C4 -0.459 0.235 0.121
C5 -0.420 -1.027 -0.363
C6 0.966 -1.322 -0.589
C7 1.663 -0.219 -0.226
C8 3.104 0.126 -0.211
O9 0.801 0.749 0.213
H10 -4.908 -0.444 0.241
H11 -1.526 2.067 -0.010
H12 -1.389 1.424 1.613
H13 -1.272 -1.661 -0.533
H14 1.388 -2.235 -0.971
H15 3.309 0.988 -0.845
H16 3.682 -0.719 -0.577
H17 3.438 0.365 0.799

Bonds of each atom but hydrogen, with their lengths:
C1: C2 1.204, H10 1.062
C2: C1 1.204, C3 1.459
C3: C2 1.459, C4 1.491, H11 1.093, H12 1.092
C4: C3 1.491, C5 1.352, O9 1.364
C5: C4 1.352, C6 1.435, H13 1.076
C6: C5 1.435, C7 1.354, H14 1.076
C7: C6 1.354, C8 1.482, O9 1.368
C8: C7 1.482, H15 1.090, H16 1.087, H17 1.090
O9: C4 1.364, C7 1.368

NC/C=C\[C@@H](C=O)[N+](=O)[O-]

atom x y z
N1 -1.574 0.963 -0.849
C2 -0.720 0.512 -1.940
C3 0.479 -0.275 -1.508
C4 0.988 -0.495 -0.294
C5 0.441 0.008 1.010
C6 -0.447 -1.037 1.682
O7 -1.498 -1.369 1.199
N8 1.583 0.297 1.934
O9 1.740 1.445 2.306
O10 2.270 -0.660 2.264
H11 -2.020 0.165 -0.409
H12 -2.307 1.556 -1.211
H13 -0.360 1.394 -2.476
H14 -1.248 -0.096 -2.685
H15 1.009 -0.741 -2.331
H16 1.861 -1.128 -0.199
H17 -0.122 0.927 0.883
H18 -0.076 -1.466 2.626

Bonds of each atom but hydrogen, with their lengths:
N1: C2 1.457, H11 1.015, H12 1.010
C2: N1 1.457, C3 1.498, H13 1.093, H14 1.097
C3: C2 1.498, C4 1.335, H15 1.084
C4: C3 1.335, C5 1.501, H16 1.083
C5: C4 1.501, C6 1.527, N8 1.497, H17 1.085
C6: C5 1.527, O7 1.203, H18 1.101
O7: C6 1.203
N8: C5 1.497, O9 1.217, O10 1.223
O9: N8 1.217
O10: N8 1.223

C#C/C=C/N[C@@H](C=C)CC#N

atom x y z
C1 -0.131 4.728 0.004
C2 -0.102 3.528 -0.139
C3 -0.091 2.119 -0.331
C4 0.618 1.307 0.478
N5 0.770 -0.054 0.354
C6 -0.082 -0.829 -0.511
C7 0.478 -2.201 -0.752
C8 1.709 -2.599 -0.439
C9 -1.528 -0.916 0.027
C10 -1.554 -1.581 1.328
N11 -1.517 -2.096 2.363
H12 -0.150 5.780 0.136
H13 -0.662 1.733 -1.165
H14 1.172 1.739 1.301
H15 1.051 -0.530 1.196
H16 -0.138 -0.311 -1.470
H17 -0.205 -2.899 -1.224
H18 2.030 -3.608 -0.649
H19 2.425 -1.930 0.018
H20 -1.939 0.086 0.142
H21 -2.160 -1.465 -0.670

Bonds of each atom but hydrogen, with their lengths:
C1: C2 1.209, H12 1.060
C2: C1 1.209, C3 1.422
C3: C2 1.422, C4 1.348, H13 1.082
C4: C3 1.348, N5 1.375, H14 1.082
N5: C4 1.375, C6 1.440, H15 1.007
C6: N5 1.440, C7 1.501, C9 1.545, H16 1.091
C7: C6 1.501, C8 1.331, H17 1.085
C8: C7 1.331, H18 1.079, H19 1.081
C9: C6 1.545, C10 1.461, H20 1.089, H21 1.089
C10: C9 1.461, N11 1.157
N11: C10 1.157